Bond lengths and angles of CP(C)[C@H]1CC[C@H](CCl)C1=O, computed (gas phase, atoms numbered as in the SMILES, hydrogens last)

bond	length (Å)
C1-P2	1.833
P2-C3	1.840
P2-C4	1.862
C4-C5	1.539
C5-C6	1.534
C6-C7	1.526
C7-C8	1.507
C8-Cl9	1.788
C7-C10	1.526
C10=O11	1.210
C10-C4	1.516

angle	value (degrees)
C1-P2-C3	99.3
C1-P2-C4	101.1
C3-P2-C4	100.5
P2-C4-C5	112.0
P2-C4-C10	114.7
C5-C4-C10	104.7
C4-C5-C6	105.2
C5-C6-C7	103.5
C6-C7-C8	117.1
C6-C7-C10	102.4
C8-C7-C10	111.5
C7-C8-Cl9	110.9
C7-C10-O11	124.7
C7-C10-C4	108.8